Acidities of O=[N+]([O-])CC1CC1 (computed, gas phase, 298.15 K, from a machine-learned potential, ±0.4 kcal/mol)

ion formed	atom	deprotonation enthalpy (kcal/mol)
O=[N+]([O-])[CH-]C1CC1	C	355.9